Reaction thermochemistry (computed, isolated molecules, 298.15 K, ±1 kcal/mol)

reaction,type,reaction enthalpy (kcal/mol),ΔG (kcal/mol),log10 K
Cc1cccc(C(F)(F)F)c1C(=O)OC[Si](C)(C)C + ClCl → C[Si](C)(C)COC(=O)c1c(CCl)cccc1C(F)(F)F + Cl,chlorination of a saturated carbon,-27.0,-26.0,19.1
Cc1cccc(C(F)(F)F)c1C(=O)OC[Si](C)(C)C + O[N+](=O)[O-] → Cc1c([N+](=O)[O-])ccc(C(F)(F)F)c1C(=O)OC[Si](C)(C)C + O,nitration of the aromatic ring with nitric acid,-25.1,-23.2,17.0
Cc1cccc(CCCc2cccc3cnncc23)c1 + O[N+](=O)[O-] → Cc1cccc(CCCc2cccc3cnncc23)c1[N+](=O)[O-] + O,nitration of the aromatic ring with nitric acid,-28.9,-26.4,19.4
Cc1cccc(CCCc2cccc3cnncc23)c1 + C → CCCc1cccc(C)c1 + Cc1cccc2cnncc12,exchange of groups with methane,4.4,-0.4,0.3
Cc1cccc(N(C=NO)OC(F)F)c1 + ClCl → Cc1ccc(Cl)c(N(C=NO)OC(F)F)c1 + Cl,chlorination of the aromatic ring,-27.8,-27.8,20.3
Cc1cccc(N(C=NO)OC(F)F)c1 + [H][H] → Cc1cccc(N(CNO)OC(F)F)c1,hydrogenation of the C=N bond,-17.9,-9.6,7.1
Cc1cccc(NC(=O)C2OCCCC3CCCC32)c1 + ClCl → Cc1cccc(NC(=O)C2OC(Cl)CCC3CCCC32)c1 + Cl,chlorination of a saturated carbon,-33.1,-32.3,23.7
Cc1cccc(NC(=O)C2OCCCC3CCCC32)c1 + C → CC1OCCCC2CCCC21 + Cc1cccc(NC=O)c1,exchange of groups with methane,9.6,6.4,-4.7
Cc1cccc(NN)c1 + ClCl → Cc1cc(NN)ccc1Cl + Cl,chlorination of the aromatic ring,-30.0,-28.9,21.2
Cc1cccc(NN)c1 + ClCl → Cc1cc(Cl)cc(NN)c1 + Cl,chlorination of the aromatic ring,-30.0,-29.5,21.6
Cc1cccc(P(C)C(C)O)c1C(C)C + C → CC + Cc1cccc(P(C)CO)c1C(C)C,exchange of groups with methane,6.0,4.9,-3.6
Cc1cccc(P(C)C(C)O)c1C(C)C + O[N+](=O)[O-] → Cc1ccc([N+](=O)[O-])c(P(C)C(C)O)c1C(C)C + O,nitration of the aromatic ring with nitric acid,-23.8,-21.8,16.0
Cc1cccc2c1N(C(C)c1ncn[nH]1)CN2 + ClCl → Cc1cccc2c1N(C(CCl)c1ncn[nH]1)CN2 + Cl,chlorination of a saturated carbon,-26.9,-26.9,19.7
Cc1cccc2c1N(C(C)c1ncn[nH]1)CN2 + C → CC + Cc1cccc2c1N(Cc1ncn[nH]1)CN2,exchange of groups with methane,5.0,3.9,-2.8
Cc1ccccc1Cc1ncnn1C(=O)NC1CCCOC1 + O[N+](=O)[O-] → Cc1cccc([N+](=O)[O-])c1Cc1ncnn1C(=O)NC1CCCOC1 + O,nitration of the aromatic ring with nitric acid,-28.4,-26.6,19.5
Cc1ccccc1Cc1ncnn1C(=O)NC1CCCOC1 + ClCl → Cc1c(Cl)cccc1Cc1ncnn1C(=O)NC1CCCOC1 + Cl,chlorination of the aromatic ring,-29.2,-28.6,21.0
Cc1ccccc1NN + O[N+](=O)[O-] → Cc1cccc([N+](=O)[O-])c1NN + O,nitration of the aromatic ring with nitric acid,-27.3,-25.8,18.9
Cc1ccccc1NN + ClCl → Cc1ccc(Cl)cc1NN + Cl,chlorination of the aromatic ring,-29.9,-29.5,21.6
Cc1ccccc1Nc1ccccc1S + ClCl → Sc1ccccc1Nc1ccccc1CCl + Cl,chlorination of a saturated carbon,-28.4,-27.5,20.1
Cc1ccccc1Nc1ccccc1S + ClCl → Cc1cc(Cl)ccc1Nc1ccccc1S + Cl,chlorination of the aromatic ring,-29.3,-28.7,21.0
Cc1ccccc1OC(=O)C(F)(F)c1cc(C(C)C)ncn1 + ClCl → CC(C)c1cc(C(F)(F)C(=O)Oc2ccccc2CCl)ncn1 + Cl,chlorination of a saturated carbon,-26.8,-25.5,18.7
Cc1ccccc1OC(=O)C(F)(F)c1cc(C(C)C)ncn1 + O[N+](=O)[O-] → Cc1ccc([N+](=O)[O-])cc1OC(=O)C(F)(F)c1cc(C(C)C)ncn1 + O,nitration of the aromatic ring with nitric acid,-29.9,-28.1,20.6